Bond strengths, calculated (isolated molecules, 298.15 K, some bonds left out, from a machine-learned potential, ±2 kJ/mol)

CS(=O)(=O)CC=Cc1cccc(N)c1:

| bond | radicals formed | bond dissociation enthalpy (kJ/mol) |
| --- | --- | --- |
| C-C | [CH]=CCS(C)(=O)=O + Nc1c[c]ccc1 | 492.2 |
| C-H | CS(=O)(=O)CC=Cc1[c]ccc(N)c1 + hydrogen atom ([H]) | 476.9 |
| C-H | CS(=O)(=O)CC=Cc1cc[c]c(N)c1 + hydrogen atom ([H]) | 475.2 |
| C-H | CS(=O)(=O)CC=Cc1[c]c(N)ccc1 + hydrogen atom ([H]) | 473.0 |
| C-H | CS(=O)(=O)CC=Cc1c[c]cc(N)c1 + hydrogen atom ([H]) | 471.6 |
| C-H | CS(=O)(=O)C[C]=Cc1cccc(N)c1 + hydrogen atom ([H]) | 461.9 |
| C-C | [CH2]S(C)(=O)=O + [CH]=Cc1cccc(N)c1 | 441.1 |
| C-N | CS(=O)(=O)CC=Cc1c[c]ccc1 + amino radical ([NH2]) | 437.7 |
| C-H | CS(=O)(=O)CC=[C]c1cccc(N)c1 + hydrogen atom ([H]) | 437.5 |
| C-H | [CH2]S(=O)(=O)CC=Cc1cccc(N)c1 + hydrogen atom ([H]) | 437.2 |
| N-H | CS(=O)(=O)CC=Cc1cccc([NH])c1 + hydrogen atom ([H]) | 382.7 |
| C-H | CS(=O)(=O)[CH]C=Cc1cccc(N)c1 + hydrogen atom ([H]) | 346.7 |
| C-S | methyl radical ([CH3]) + Nc1cccc(C=CC[S](=O)=O)c1 | 302.3 |
| C-S | C[S](=O)=O + [CH2]C=Cc1cccc(N)c1 | 227.8 |

C=Cc1ccncc1CO:

| bond | radicals formed | bond dissociation enthalpy (kJ/mol) |
| --- | --- | --- |
| C-C | vinyl radical ([CH]=C) + OCc1[c]ccnc1 | 484.4 |
| C-H | C=Cc1[c]cncc1CO + hydrogen atom ([H]) | 471.7 |
| C-H | [CH]=Cc1ccncc1CO + hydrogen atom ([H]) | 464.6 |
| C-H | C=Cc1c[c]ncc1CO + hydrogen atom ([H]) | 449.8 |
| C-H | C=Cc1ccn[c]c1CO + hydrogen atom ([H]) | 448.1 |
| O-H | C=Cc1ccncc1C[O] + hydrogen atom ([H]) | 445.1 |
| C-H | C=[C]c1ccncc1CO + hydrogen atom ([H]) | 430.9 |
| C-C | C=Cc1[c]cncc1 + [CH2]O | 413.9 |
| C-H | C=Cc1ccncc1[CH]O + hydrogen atom ([H]) | 352.6 |
| C-O | [CH2]c1cnccc1C=C + hydroxyl radical ([OH]) | 341.9 |

C=C(C)CBCC:

| bond | radicals formed | bond dissociation enthalpy (kJ/mol) |
| --- | --- | --- |
| C-H | [CH]=C(C)CBCC + hydrogen atom ([H]) | 468.8 |
| B-H | C=C(C)C[B]CC + hydrogen atom ([H]) | 434.3 |
| C-H | [CH2]CBCC(=C)C + hydrogen atom ([H]) | 419.6 |
| C-C | C=[C]CBCC + methyl radical ([CH3]) | 412.7 |
| C-C | C=[C]C + [CH2]BCC | 381.3 |
| C-B | [CH2]C(=C)C + [BH]CC | 374.7 |
| C-H | [CH2]C(=C)CBCC + hydrogen atom ([H]) | 372.4 |
| C-H | C=C(C)CB[CH]C + hydrogen atom ([H]) | 371.6 |
| C-H | C=C(C)[CH]BCC + hydrogen atom ([H]) | 341.6 |
| C-C | [CH2]BCC(=C)C + methyl radical ([CH3]) | 340.5 |